Calculated tautomeric equilibria (isolated molecules, 298.15 K, ±0.6 kcal/mol)

{"tautomer_a": "CC=C(CN)c1nnnc(C(C)C)c1C(=O)OC", "tautomer_b": "C=CC(CN)=C1NN=NC(C(C)C)=C1C(=O)OC", "delta_h_a_to_b_kcal_per_mol": 12.4, "delta_g_a_to_b_kcal_per_mol": 12.7, "b_at_equilibrium": "<1"}
{"tautomer_a": "CC=C(CN)c1nnnc(C(C)C)c1C(=O)OC", "tautomer_b": "C=CC(CN)c1nnnc(C(C)C)c1C(=O)OC", "delta_h_a_to_b_kcal_per_mol": 3.3, "delta_g_a_to_b_kcal_per_mol": 3.1, "b_at_equilibrium": "<1"}
{"tautomer_a": "CC=C(CN)c1nnnc(C(C)C)c1C(=O)OC", "tautomer_b": "C=CC(CN)=c1nnnc(C(C)C)c1=C(O)OC", "delta_h_a_to_b_kcal_per_mol": 32.2, "delta_g_a_to_b_kcal_per_mol": 33.8, "b_at_equilibrium": "<1"}
{"tautomer_a": "CC=C(CN)c1nnnc(C(C)C)c1C(=O)OC", "tautomer_b": "C=CC(CN)=C1N=NNC(C(C)C)=C1C(=O)OC", "delta_h_a_to_b_kcal_per_mol": 9.8, "delta_g_a_to_b_kcal_per_mol": 10.0, "b_at_equilibrium": "<1"}
{"tautomer_a": "CC(=O)Cc1ccnc(CC(=O)O)n1", "tautomer_b": "CC(O)=CC1=NC(=CC(=O)O)NC=C1", "delta_h_a_to_b_kcal_per_mol": 5.2, "delta_g_a_to_b_kcal_per_mol": 7.0, "b_at_equilibrium": "<1"}
{"tautomer_a": "CC(=O)Cc1ccnc(CC(=O)O)n1", "tautomer_b": "CC(O)=CC1=CC=NC(=CC(=O)O)N1", "delta_h_a_to_b_kcal_per_mol": 13.5, "delta_g_a_to_b_kcal_per_mol": 14.8, "b_at_equilibrium": "<1"}
{"tautomer_a": "CC(=O)Cc1ccnc(CC(=O)O)n1", "tautomer_b": "CC(=O)C=C1C=CNC(=CC(=O)O)N1", "delta_h_a_to_b_kcal_per_mol": 5.2, "delta_g_a_to_b_kcal_per_mol": 5.9, "b_at_equilibrium": "<1"}
{"tautomer_a": "CC(=O)Cc1ccnc(CC(=O)O)n1", "tautomer_b": "CC(O)=Cc1ccnc(CC(=O)O)n1", "delta_h_a_to_b_kcal_per_mol": -2.9, "delta_g_a_to_b_kcal_per_mol": -1.4, "b_at_equilibrium": 91}
{"tautomer_a": "CC(=O)Nc1cccc(C(F)(F)F)n1", "tautomer_b": "CC(=O)N=c1cccc(C(F)(F)F)[nH]1", "delta_h_a_to_b_kcal_per_mol": 11.3, "delta_g_a_to_b_kcal_per_mol": 11.8, "b_at_equilibrium": "<1"}
{"tautomer_a": "CC(=O)Nc1cccc(C(F)(F)F)n1", "tautomer_b": "C=C(O)N=c1cccc(C(F)(F)F)[nH]1", "delta_h_a_to_b_kcal_per_mol": 36.2, "delta_g_a_to_b_kcal_per_mol": 37.0, "b_at_equilibrium": "<1"}
{"tautomer_a": "CC(=O)Nc1cccc(C(F)(F)F)n1", "tautomer_b": "CC(O)=Nc1cccc(C(F)(F)F)n1", "delta_h_a_to_b_kcal_per_mol": 6.6, "delta_g_a_to_b_kcal_per_mol": 7.5, "b_at_equilibrium": "<1"}
{"tautomer_a": "CC(=O)Nc1cccc(C(F)(F)F)n1", "tautomer_b": "C=C(O)Nc1cccc(C(F)(F)F)n1", "delta_h_a_to_b_kcal_per_mol": 22.3, "delta_g_a_to_b_kcal_per_mol": 23.1, "b_at_equilibrium": "<1"}